Bond dissociation enthalpies, calculated (isolated molecules, 298.15 K, some bonds left out, machine-learned potential, ±2 kJ/mol)

NCC(N)C(=O)NCCc1ccccc1:

| bond | radicals formed | bond dissociation enthalpy (kJ/mol) |
| --- | --- | --- |
| C-N | [NH2] (amino radical) + [CH2]C(N)C(=O)NCCc1ccccc1 | 368 |
| C-C | [CH2]N + N[CH]C(=O)NCCc1ccccc1 | 287 |
| C-N | NC[CH]C(=O)NCCc1ccccc1 + [NH2] (amino radical) | 349 |
| C-C | N[CH]CN + O=[C]NCCc1ccccc1 | 348 |
| C-N | NCC(N)[C]=O + [NH]CCc1ccccc1 | 418 |
| C-N | [NH]C(=O)C(N)CN + [CH2]Cc1ccccc1 | 422 |
| C-C | [CH2]NC(=O)C(N)CN + [CH2]c1ccccc1 (benzyl radical) | 297 |
| C-C | [CH2]CNC(=O)C(N)CN + [c]1ccccc1 (phenyl radical) | 434 |
| N-H | [NH]CC(N)C(=O)NCCc1ccccc1 + [H] (hydrogen atom) | 420 |
| C-H | N[CH]C(N)C(=O)NCCc1ccccc1 + [H] (hydrogen atom) | 394 |
| C-H | NC[C](N)C(=O)NCCc1ccccc1 + [H] (hydrogen atom) | 343 |
| N-H | [NH]C(CN)C(=O)NCCc1ccccc1 + [H] (hydrogen atom) | 422 |
| N-H | NCC(N)C(=O)[N]CCc1ccccc1 + [H] (hydrogen atom) | 466 |
| C-H | NCC(N)C(=O)N[CH]Cc1ccccc1 + [H] (hydrogen atom) | 391 |
| C-H | NCC(N)C(=O)NC[CH]c1ccccc1 + [H] (hydrogen atom) | 378 |
| C-H | NCC(N)C(=O)NCCc1[c]cccc1 + [H] (hydrogen atom) | 470 |
| C-H | NCC(N)C(=O)NCCc1c[c]ccc1 + [H] (hydrogen atom) | 471 |
| C-H | NCC(N)C(=O)NCCc1cc[c]cc1 + [H] (hydrogen atom) | 472 |

CP(C)C1=CC([SiH3])C1:

| bond | radicals formed | bond dissociation enthalpy (kJ/mol) |
| --- | --- | --- |
| C-P | [CH3] (methyl radical) + C[P]C1=CC([SiH3])C1 | 289 |
| C-P | C[P]C + [SiH3]C1C=[C]C1 | 365 |
| C-Si | CP(C)C1=C[CH]C1 + [SiH3] | 314 |
| C-H | [CH2]P(C)C1=CC([SiH3])C1 + [H] (hydrogen atom) | 410 |
| C-H | CP(C)C1=[C]C([SiH3])C1 + [H] (hydrogen atom) | 465 |
| C-H | CP(C)C1=C[C]([SiH3])C1 + [H] (hydrogen atom) | 358 |
| Si-H | CP(C)C1=CC([SiH2])C1 + [H] (hydrogen atom) | 384 |
| C-H | CP(C)C1=CC([SiH3])[CH]1 + [H] (hydrogen atom) | 383 |

O=C1C=CC(=O)C(O)=C1:

| bond | radicals formed | bond dissociation enthalpy (kJ/mol) |
| --- | --- | --- |
| C-O | O=C1[C]=CC(=O)C=C1 + [OH] (hydroxyl radical) | 495 |
| C-H | O=C1[C]=CC(=O)C(O)=C1 + [H] (hydrogen atom) | 476 |
| C-H | O=C1C=[C]C(=O)C(O)=C1 + [H] (hydrogen atom) | 475 |
| O-H | [O]C1=CC(=O)C=CC1=O + [H] (hydrogen atom) | 405 |
| C-H | O=C1[C]=C(O)C(=O)C=C1 + [H] (hydrogen atom) | 486 |

N#CCC=NC(=O)CCO:

| bond | radicals formed | bond dissociation enthalpy (kJ/mol) |
| --- | --- | --- |
| C-C | [C]#N + [CH2]C=NC(=O)CCO | 443 |
| C-C | [CH2]C#N + [CH]=NC(=O)CCO | 344 |
| C-N | [N]=CCC#N + O=[C]CCO | 327 |
| C-C | N#CCC=N[C]=O + [CH2]CO | 314 |
| C-C | [CH2]C(=O)N=CCC#N + [CH2]O | 349 |
| C-O | [CH2]CC(=O)N=CCC#N + [OH] (hydroxyl radical) | 401 |
| C-H | N#C[CH]C=NC(=O)CCO + [H] (hydrogen atom) | 355 |
| C-H | N#CC[C]=NC(=O)CCO + [H] (hydrogen atom) | 417 |
| C-H | N#CCC=NC(=O)[CH]CO + [H] (hydrogen atom) | 395 |
| C-H | N#CCC=NC(=O)C[CH]O + [H] (hydrogen atom) | 397 |
| O-H | N#CCC=NC(=O)CC[O] + [H] (hydrogen atom) | 450 |

CCOc1ccc(Cl)c(SC(C)NC(F)F)c1[N+](=O)[O-]:

| bond | radicals formed | bond dissociation enthalpy (kJ/mol) |
| --- | --- | --- |
| C-C | [CH3] (methyl radical) + [CH2]Oc1ccc(Cl)c(SC(C)NC(F)F)c1[N+](=O)[O-] | 367 |
| C-O | [CH2]C (ethyl radical) + CC(NC(F)F)Sc1c(Cl)ccc([O])c1[N+](=O)[O-] | 280 |
| C-O | CC[O] + CC(NC(F)F)Sc1c([N+](=O)[O-])[c]ccc1Cl | 429 |
| C-Cl | CCOc1cc[c]c(SC(C)NC(F)F)c1[N+](=O)[O-] + [Cl] (chlorine atom) | 405 |
| C-S | CCOc1ccc(Cl)[c]c1[N+](=O)[O-] + CC([S])NC(F)F | 379 |
| C-S | CCOc1ccc(Cl)c([S])c1[N+](=O)[O-] + C[CH]NC(F)F | 270 |
| C-C | CCOc1ccc(Cl)c(S[CH]NC(F)F)c1[N+](=O)[O-] + [CH3] (methyl radical) | 340 |
| C-N | C[CH]Sc1c(Cl)ccc(OCC)c1[N+](=O)[O-] + [NH]C(F)F | 353 |
| C-N | CCOc1ccc(Cl)c(SC(C)[NH])c1[N+](=O)[O-] + F[CH]F | 396 |
| C-F | CCOc1ccc(Cl)c(SC(C)N[CH]F)c1[N+](=O)[O-] + [F] (fluorine atom) | 501 |
| C-H | [CH2]COc1ccc(Cl)c(SC(C)NC(F)F)c1[N+](=O)[O-] + [H] (hydrogen atom) | 427 |
| C-H | C[CH]Oc1ccc(Cl)c(SC(C)NC(F)F)c1[N+](=O)[O-] + [H] (hydrogen atom) | 395 |
| C-H | CCOc1[c]cc(Cl)c(SC(C)NC(F)F)c1[N+](=O)[O-] + [H] (hydrogen atom) | 473 |
| C-H | CCOc1c[c]c(Cl)c(SC(C)NC(F)F)c1[N+](=O)[O-] + [H] (hydrogen atom) | 478 |
| C-H | CCOc1ccc(Cl)c(S[C](C)NC(F)F)c1[N+](=O)[O-] + [H] (hydrogen atom) | 373 |
| C-H | [CH2]C(NC(F)F)Sc1c(Cl)ccc(OCC)c1[N+](=O)[O-] + [H] (hydrogen atom) | 427 |
| N-H | CCOc1ccc(Cl)c(SC(C)[N]C(F)F)c1[N+](=O)[O-] + [H] (hydrogen atom) | 429 |
| C-H | CCOc1ccc(Cl)c(SC(C)N[C](F)F)c1[N+](=O)[O-] + [H] (hydrogen atom) | 406 |

CC(=O)OCO[N+](=O)[O-]:

| bond | radicals formed | bond dissociation enthalpy (kJ/mol) |
| --- | --- | --- |
| C-C | [CH3] (methyl radical) + O=[C]OCO[N+](=O)[O-] | 400 |
| C-O | C[C]=O (acetyl radical) + [O]CO[N+](=O)[O-] | 406 |
| C-O | CC([O])=O + [CH2]O[N+](=O)[O-] | 376 |
| C-O | [CH2]OC(C)=O + [O][N+](=O)[O-] | 348 |
| C-H | [CH2]C(=O)OCO[N+](=O)[O-] + [H] (hydrogen atom) | 413 |
| N-O | CC(=O)OC[O] + O=[N+][O-] | 157 |